# Acidities, calculated (gas phase, 298.15 K, ±0.5 kcal/mol)

## C#CCC1CCC(=O)N1

ion formed,atom,deprotonation enthalpy (kcal/mol)
C#CCC1CCC(=O)[N-]1,N,356.9
[C-]#CCC1CCC(=O)N1,C,370.1
C#CCC1C[CH-]C(=O)N1,C,373.4

## C=CC1CCC(=O)N1

ion formed,atom,deprotonation enthalpy (kcal/mol)
C=CC1CCC(=O)[N-]1,N,359.6
C=CC1C[CH-]C(=O)N1,C,374.2

## CC(=O)CC1CCC(=O)N1

ion formed,atom,deprotonation enthalpy (kcal/mol)
CC(=O)[CH-]C1CCC(=O)N1,C,352.8
[CH2-]C(=O)CC1CCC(=O)N1,C,353.9
CC(=O)CC1CCC(=O)[N-]1,N,355.4
CC(=O)CC1C[CH-]C(=O)N1,C,372.1

## CC(=O)NC1CCC(=O)N1

ion formed,atom,deprotonation enthalpy (kcal/mol)
CC(=O)[N-]C1CCC(=O)N1,N,345.0
CC(=O)NC1CCC(=O)[N-]1,N,351.1
[CH2-]C(=O)NC1CCC(=O)N1,C,364.2
CC(=O)NC1C[CH-]C(=O)N1,C,368.0

## CC(=O)OC1CCC(=O)N1

ion formed,atom,deprotonation enthalpy (kcal/mol)
CC(=O)OC1CCC(=O)[N-]1,N,353.4
[CH2-]C(=O)OC1CCC(=O)N1,C,360.7
CC(=O)OC1C[CH-]C(=O)N1,C,371.1

## CC(C)C1CCC(=O)N1

ion formed,atom,deprotonation enthalpy (kcal/mol)
CC(C)C1CCC(=O)[N-]1,N,360.0
CC(C)C1C[CH-]C(=O)N1,C,375.4

## COC(=O)C1CCC(=O)N1

ion formed,atom,deprotonation enthalpy (kcal/mol)
COC(=O)C1CCC(=O)[N-]1,N,355.8
COC(=O)[C-]1CCC(=O)N1,C,360.9
COC(=O)C1C[CH-]C(=O)N1,C,371.4

## COCC1CCC(=O)N1

ion formed,atom,deprotonation enthalpy (kcal/mol)
COCC1CCC(=O)[N-]1,N,360.0
COCC1C[CH-]C(=O)N1,C,375.9